## Calculated heats of reaction (gas phase, 298.15 K, machine-learned potential, ±2 kJ/mol)

reaction: type | heat of reaction (kJ/mol) | ΔG (kJ/mol)
- methoxycyclobutane (COC1CCC1) + chlorine (ClCl) -> COC1CC(Cl)C1 + hydrogen chloride (Cl): chlorination of a saturated carbon | -131 | -129
- methoxycyclobutane (COC1CCC1) + hydrogen ([H][H]) -> CCCCOC: opening of the four-membered ring with hydrogen | -133 | -105
- methoxycyclobutane (COC1CCC1) + hydrogen ([H][H]) -> CCC(C)OC: opening of the four-membered ring with hydrogen | -146 | -117
- methoxycyclobutane (COC1CCC1) + chlorine (ClCl) -> COC1CCC1Cl + hydrogen chloride (Cl): chlorination of a saturated carbon | -135 | -134
- C#CCC#CCCC + methane (C) -> acetylene (C#C) + CCC#CCCC: exchange of groups with methane | 17 | 16
- C#CCC#CCCC + hydrogen ([H][H]) -> C#CCC=CCCC: hydrogenation of the C#C bond to C=C | -172 | -134
- C#CCC#CCCC + methane (C) -> propargylacetylene (C#CCC#C) + butane (CCCC): exchange of groups with methane | 30 | 26
- C#CCC#CCCC + chlorine (ClCl) -> C#CCC#CCCCCl + hydrogen chloride (Cl): chlorination of a saturated carbon | -123 | -119
- C#CCC#CCCC + chlorine (ClCl) -> C#CC(Cl)C#CCCC + hydrogen chloride (Cl): chlorination of a saturated carbon | -99 | -96
- C#CCC#CCCC + hydrogen ([H][H]) -> C=CCC#CCCC: hydrogenation of the C#C bond to C=C | -179 | -142
- CC(N=[N+]=[N-])C1CO1 + chlorine (ClCl) -> [N-]=[N+]=NC(CCl)C1CO1 + hydrogen chloride (Cl): chlorination of a saturated carbon | -111 | -110
- CC(N=[N+]=[N-])C1CO1 + hydrogen ([H][H]) -> CC(N)C1CO1 + nitrogen (N#N): reduction of the azide with hydrogen | -323 | -330
- CC(N=[N+]=[N-])C1CO1 + methane (C) -> methyloxirane (CC1CO1) + CCN=[N+]=[N-]: exchange of groups with methane | 20 | 10
- CC(N=[N+]=[N-])C1CO1 + chlorine (ClCl) -> CC(N=[N+]=[N-])C1OC1Cl + hydrogen chloride (Cl): chlorination of a saturated carbon | -126 | -124
- CC(N=[N+]=[N-])C1CO1 + acetylene (C#C) -> CC(C1CO1)n1ccnn1: addition of acetylene to the azide | -277 | -224
- CC(N=[N+]=[N-])C1CO1 + water (O) -> CC(N=[N+]=[N-])C(O)CO: opening of the epoxide with water | -98 | -51
- C=CC1CC(Br)CO1 + hydrogen chloride (Cl) -> C=CC1CC(Cl)CO1 + hydrogen bromide (Br): exchange of bromine for chlorine | 7 | 7
- C=CC1CC(Br)CO1 + hydrogen chloride (Cl) -> ClCCC1CC(Br)CO1: addition of hydrogen chloride to the C=C bond | -66 | -22
- C=CC1CC(Br)CO1 + water (O) -> CC(O)C1CC(Br)CO1: addition of water to the C=C bond | -64 | -15
- C=CC1CC(Br)CO1 + ammonia (N) -> C=CC1CC(N)CO1 + hydrogen bromide (Br): exchange of bromine for amino | 18 | 22
- C=CC1CC(Br)CO1 + methane (C) -> ethylene (C=C) + CC1CC(Br)CO1: exchange of groups with methane | 17 | 14
- C=CC1CC(Br)CO1 + water (O) -> OCCC1CC(Br)CO1: addition of water to the C=C bond | -47 | 1
- C=CC1CC(Br)CO1 -> C=CC1CC=CO1 + hydrogen bromide (Br): loss of hydrogen bromide | 56 | 11
- C=CC1CC(Br)CO1 + hydrogen bromide (Br) -> BrCCC1CC(Br)CO1: addition of hydrogen bromide to the C=C bond | -76 | -30
- C=C(O)CC(F)(F)F + methane (C) -> vinyl alcohol (C=CO) + CCC(F)(F)F: exchange of groups with methane | 17 | 9
- C=C(O)CC(F)(F)F + water (O) -> OCC(O)CC(F)(F)F: addition of water to the C=C bond | -27 | 20
- C=C(O)CC(F)(F)F + hydrogen bromide (Br) -> CC(O)(Br)CC(F)(F)F: addition of hydrogen bromide to the C=C bond | -66 | -19
- C=C(O)CC(F)(F)F + hydrogen chloride (Cl) -> CC(O)(Cl)CC(F)(F)F: addition of hydrogen chloride to the C=C bond | -61 | -14
- C=C(O)CC(F)(F)F + water (O) -> CC(O)(O)CC(F)(F)F: addition of water to the C=C bond | -70 | -21
- C=C(O)CC(F)(F)F + bromine (BrBr) -> OC(Br)(CBr)CC(F)(F)F: addition of bromine to the C=C bond | -102 | -51
- C=C(O)CC(F)(F)F + hydrogen ([H][H]) -> CC(O)CC(F)(F)F: hydrogenation of the C=C bond | -116 | -79
- C=C(O)CC(F)(F)F + methane (C) -> C=C(C)O + CC(F)(F)F: exchange of groups with methane | -7 | -12
- FN=CC=CC1CCC1 + hydrogen ([H][H]) -> CCCCC=CC=NF: opening of the four-membered ring with hydrogen | -141 | -111
- FN=CC=CC1CCC1 + bromine (BrBr) -> FN=CC(Br)C(Br)C1CCC1: addition of bromine to the C=C bond | -95 | -45
- FN=CC=CC1CCC1 + methane (C) -> C=NF + CC=CC1CCC1: exchange of groups with methane | 43 | 35
- FN=CC=CC1CCC1 + chlorine (ClCl) -> FN=CC=CC1(Cl)CCC1 + hydrogen chloride (Cl): chlorination of a saturated carbon | -122 | -119
- FN=CC=CC1CCC1 + water (O) -> OC(C=NF)CC1CCC1: addition of water to the C=C bond | -22 | 24
- FN=CC=CC1CCC1 + hydrogen ([H][H]) -> FNCC=CC1CCC1: hydrogenation of the C=N bond | -48 | -13
- FN=CC=CC1CCC1 + hydrogen bromide (Br) -> FN=CCC(Br)C1CCC1: addition of hydrogen bromide to the C=C bond | -62 | -16
- FN=CC=CC1CCC1 + 1,3-butadiene (C=CC=C) -> FN=CC1CC=CCC1C1CCC1: Diels-Alder reaction with 1,3-butadiene | -153 | -90
- CC=CC1CC(CN)C1 + hydrogen chloride (Cl) -> CC(Cl)CC1CC(CN)C1: addition of hydrogen chloride to the C=C bond | -64 | -17
- CC=CC1CC(CN)C1 + methane (C) -> C=CC1CC(CN)C1 + ethane (CC): exchange of groups with methane | 22 | 19
- CC=CC1CC(CN)C1 + 1,3-butadiene (C=CC=C) -> CC1CC=CCC1C1CC(CN)C1: Diels-Alder reaction with 1,3-butadiene | -160 | -95
- CC=CC1CC(CN)C1 + water (O) -> CCC(O)C1CC(CN)C1: addition of water to the C=C bond | -40 | 8
- CC=CC1CC(CN)C1 + hydrogen ([H][H]) -> CC=CCCC(C)CN: opening of the four-membered ring with hydrogen | -133 | -101
- CC=CC1CC(CN)C1 + water (O) -> CC(O)CC1CC(CN)C1: addition of water to the C=C bond | -41 | 7
- CC=CC1CC(CN)C1 + hydrogen ([H][H]) -> CC=CC(C)CCCN: opening of the four-membered ring with hydrogen | -135 | -106
- CC=CC1CC(CN)C1 + hydrogen chloride (Cl) -> CCC(Cl)C1CC(CN)C1: addition of hydrogen chloride to the C=C bond | -68 | -22
- CCCC(=O)C=CO + methanol (CO) -> CCCC(O)(C=CO)OC: addition of methanol to the carbonyl group | 0 | 52
- CCCC(=O)C=CO + methane (C) -> butane (CCCC) + O=CC=CO: exchange of groups with methane | 43 | 36
- CCCC(=O)C=CO + 1,3-butadiene (C=CC=C) -> CCCC(=O)C1CC=CCC1O: Diels-Alder reaction with 1,3-butadiene | -121 | -61
- CCCC(=O)C=CO + hydrogen bromide (Br) -> CCCC(=O)CC(O)Br: addition of hydrogen bromide to the C=C bond | -33 | 10
- CCCC(=O)C=CO + hydrogen bromide (Br) -> CCCC(=O)C(Br)CO: addition of hydrogen bromide to the C=C bond | -4 | 38
- CCCC(=O)C=CO + bromine (BrBr) -> CCCC(=O)C(Br)C(O)Br: addition of bromine to the C=C bond | -68 | -22
- CCCC(=O)C=CO + water (O) -> CCCC(O)(O)C=CO: hydration of the carbonyl group | 23 | 72
- CCCC(=O)C=CO + methane (C) -> ethane (CC) + CCC(=O)C=CO: exchange of groups with methane | 10 | 6